Computed weakest bonds (gas phase, 298.15 K, ±0.5 kcal/mol):

molecule: weakest bond | bond dissociation enthalpy (kcal/mol)
COOC1CCCC1OC: O-O | 37.2